# Geometry of c1ccc(Cc2cncnn2)cc1, C10H9N3, computed (gas phase, Å, at the energy minimum)

22
C10H9N3
H -3.756 0.594 2.044
N 1.934 0.982 -1.481
C -1.253 0.971 -0.211
H -2.546 2.354 0.791
H -0.721 1.740 -0.756
C -2.959 0.326 1.365
C 1.526 -0.130 -0.881
H 0.020 -0.343 -2.336
N 3.064 1.560 -1.063
C 0.226 -0.725 -1.337
H -3.136 -1.781 1.732
H 4.636 1.488 0.237
C 2.272 -0.688 0.168
C 3.728 0.989 -0.070
N 3.392 -0.133 0.585
C -1.583 -1.350 0.315
C -2.278 1.315 0.661
C -0.899 -0.367 -0.393
H 0.319 -1.810 -1.399
H 1.942 -1.595 0.662
C -2.610 -1.007 1.190
H -1.318 -2.391 0.177

Rotational constants (GHz): 1.984, 0.460, 0.439